Computed conformers (gas phase, atoms numbered as in the SMILES, hydrogens last, from a machine-learned potential, ±0.004 eV)

Nc1cc(Cc2ccccc2)no1

conformer	shape	relative energy (eV)
1	H14-N1-C2-C3 -160°; C3-C4-C5-C6 60°; C4-C5-C6-C7 63°	0.000
2	H14-N1-C2-C3 -27°; C3-C4-C5-C6 -59°; C4-C5-C6-C7 -63°	0.002

Nc1cc(Cc2ccccc2)on1

conformer	shape	relative energy (eV)
1	H14-N1-C2-C3 167°; C3-C4-C5-C6 -2°; C4-C5-C6-C7 93°	0.000
2	H14-N1-C2-C3 -168°; C3-C4-C5-C6 -98°; C4-C5-C6-C7 112°	0.036
3	H14-N1-C2-C3 169°; C3-C4-C5-C6 -111°; C4-C5-C6-C7 70°	0.044
4	H14-N1-C2-C3 42°; C3-C4-C5-C6 115°; C4-C5-C6-C7 -67°	0.047
5	H14-N1-C2-C3 41°; C3-C4-C5-C6 108°; C4-C5-C6-C7 158°	0.048

Nc1cc(S)no1

conformer	shape	relative energy (eV)
1	H8-N1-C2-C3 29°; C3-C4-S5-H11 -180°	0.000
2	H8-N1-C2-C3 160°; C3-C4-S5-H11 2°	0.058

O=C(O)c1cc(C(F)(F)F)no1

conformer	shape	relative energy (eV)
1	O1-C2-O3-H13 0°; O1-C2-C4-C5 0°; C5-C6-C7-F8 0°	0.000
2	O1-C2-O3-H13 0°; O1-C2-C4-C5 -179°; C5-C6-C7-F8 1°	0.014
3	O1-C2-O3-H13 180°; O1-C2-C4-C5 0°; C5-C6-C7-F8 121°	0.102
4	O1-C2-O3-H13 180°; O1-C2-C4-C5 179°; C5-C6-C7-F8 1°	0.296

O=C(O)c1cc(F)on1

conformer	shape	relative energy (eV)
1	O1-C2-O3-H10 180°; O1-C2-C4-C5 0°; hydrogen bond O3-H···N9 2.13 Å	0.000
2	O1-C2-O3-H10 0°; O1-C2-C4-C5 -1°	0.005
3	O1-C2-O3-H10 0°; O1-C2-C4-C5 -180°	0.058

O=Cc1cc(F)no1

conformer	shape	relative energy (eV)
1	O1-C2-C3-C4 0°	0.000
2	O1-C2-C3-C4 180°	0.070